A relaxed molecule: calculated positions (Å); atoms in the order of the SMILES, hydrogens last

C=C(/C=C/C(F)(F)F)c1ccc([N+](=O)[O-])cc1

{"atoms": ["C", "C", "C", "C", "C", "F", "F", "F", "C", "C", "C", "C", "N", "O", "O", "C", "C", "H", "H", "H", "H", "H", "H", "H", "H"],
 "positions": [[1.134, 2.648, 0.689], [0.259, 1.666, 0.428], [-1.177, 1.927, 0.469], [-2.114, 1.011, 0.21], [-3.571, 1.319, 0.256], [-3.825, 2.591, 0.574], [-4.2, 0.551, 1.155], [-4.151, 1.081, -0.928], [0.723, 0.294, 0.09], [0.894, -0.657, 1.097], [1.328, -1.941, 0.791], [1.578, -2.254, -0.535], [2.037, -3.609, -0.867], [2.182, -4.398, 0.054], [2.245, -3.862, -2.045], [1.411, -1.336, -1.56], [0.978, -0.056, -1.236], [0.79, 3.643, 0.936], [2.2, 2.474, 0.661], [-1.478, 2.936, 0.724], [-1.874, -0.011, -0.05], [0.692, -0.388, 2.124], [1.476, -2.688, 1.554], [1.619, -1.626, -2.576], [0.843, 0.679, -2.017]]}

Bonds of each atom but hydrogen, with their lengths:
C1: C2 1.341, H18 1.081, H19 1.080
C2: C1 1.341, C3 1.460, C9 1.487
C3: C2 1.460, C4 1.336, H20 1.083
C4: C3 1.336, C5 1.490, H21 1.082
C5: C4 1.490, F6 1.336, F7 1.339, F8 1.340
F6: C5 1.336
F7: C5 1.339
F8: C5 1.340
C9: C2 1.487, C10 1.396, C17 1.395
C10: C9 1.396, C11 1.389, H22 1.081
C11: C10 1.389, C12 1.385, H23 1.078
C12: C11 1.385, N13 1.469, C16 1.386
N13: C12 1.469, O14 1.221, O15 1.223
O14: N13 1.221
O15: N13 1.223
C16: C12 1.386, C17 1.390, H24 1.077
C17: C9 1.395, C16 1.390, H25 1.081

C3=C4 E: C2 and C5 on opposite sides